# Bond lengths and angles of COC(=O)CN(c1cccc(N)c1/C=N/O)C(F)F, calculated (isolated molecules, atoms numbered as in the SMILES, hydrogens last)

{"bond": "C1-O2", "length_angstrom": 1.433}
{"bond": "O2-C3", "length_angstrom": 1.340}
{"bond": "C3=O4", "length_angstrom": 1.201}
{"bond": "C3-C5", "length_angstrom": 1.512}
{"bond": "C5-N6", "length_angstrom": 1.447}
{"bond": "N6-C7", "length_angstrom": 1.436}
{"bond": "C7:C8", "length_angstrom": 1.385}
{"bond": "C8:C9", "length_angstrom": 1.393}
{"bond": "C9:C10", "length_angstrom": 1.380}
{"bond": "C10:C11", "length_angstrom": 1.403}
{"bond": "C11-N12", "length_angstrom": 1.369}
{"bond": "C11:C13", "length_angstrom": 1.415}
{"bond": "C13-C14", "length_angstrom": 1.457}
{"bond": "C14=N15", "length_angstrom": 1.283}
{"bond": "N15-O16", "length_angstrom": 1.402}
{"bond": "N6-C17", "length_angstrom": 1.400}
{"bond": "C17-F18", "length_angstrom": 1.355}
{"bond": "C17-F19", "length_angstrom": 1.376}
{"bond": "C13:C7", "length_angstrom": 1.410}

{"angle": "C1-O2-C3", "value_degrees": 114.3}
{"angle": "O2-C3-O4", "value_degrees": 124.3}
{"angle": "O2-C3-C5", "value_degrees": 109.9}
{"angle": "O4-C3-C5", "value_degrees": 125.8}
{"angle": "C3-C5-N6", "value_degrees": 110.6}
{"angle": "C5-N6-C7", "value_degrees": 116.7}
{"angle": "C5-N6-C17", "value_degrees": 115.2}
{"angle": "C7-N6-C17", "value_degrees": 114.3}
{"angle": "N6-C7-C8", "value_degrees": 120.0}
{"angle": "N6-C7-C13", "value_degrees": 118.2}
{"angle": "C8-C7-C13", "value_degrees": 121.8}
{"angle": "C7-C8-C9", "value_degrees": 119.2}
{"angle": "C8-C9-C10", "value_degrees": 120.4}
{"angle": "C9-C10-C11", "value_degrees": 121.1}